Bond lengths and angles (computed, isolated molecules, atoms numbered as in the SMILES, hydrogens last)

NC(=O)[C@H](N)CCO:

bond: length (Å)
N1-C2: 1.344
C2=O3: 1.225
C2-C4: 1.523
C4-N5: 1.464
C4-C6: 1.531
C6-C7: 1.524
C7-O8: 1.412

angle: value (degrees)
N1-C2-O3: 123.6
N1-C2-C4: 115.4
O3-C2-C4: 120.9
C2-C4-N5: 111.1
C2-C4-C6: 110.4
N5-C4-C6: 109.0
C4-C6-C7: 114.4
C6-C7-O8: 112.7

NC(=O)[C@H](N)Cc1ccccc1:

bond: length (Å)
N1-C2: 1.347
C2=O3: 1.220
C2-C4: 1.531
C4-N5: 1.461
C4-C6: 1.538
C6-C7: 1.505
C7:C8: 1.398
C8:C9: 1.390
C9:C10: 1.391
C10:C11: 1.389
C11:C12: 1.392
C12:C7: 1.396

angle: value (degrees)
N1-C2-O3: 123.8
N1-C2-C4: 114.9
O3-C2-C4: 121.3
C2-C4-N5: 111.3
C2-C4-C6: 110.1
N5-C4-C6: 115.2
C4-C6-C7: 112.6
C6-C7-C8: 120.8
C6-C7-C12: 120.6
C8-C7-C12: 118.5
C7-C8-C9: 120.6
C8-C9-C10: 120.4
C9-C10-C11: 119.6
C10-C11-C12: 119.9

NC(=O)C[C@H](N)C(F)(F)F:

bond: length (Å)
N1-C2: 1.354
C2=O3: 1.216
C2-C4: 1.523
C4-C5: 1.525
C5-N6: 1.455
C5-C7: 1.521
C7-F8: 1.334
C7-F9: 1.339
C7-F10: 1.340

angle: value (degrees)
N1-C2-O3: 123.4
N1-C2-C4: 116.0
O3-C2-C4: 120.6
C2-C4-C5: 115.7
C4-C5-N6: 111.1
C4-C5-C7: 110.1
N6-C5-C7: 111.7
C5-C7-F8: 112.0
C5-C7-F9: 111.7
C5-C7-F10: 110.8
F8-C7-F9: 107.7
F8-C7-F10: 107.3
F9-C7-F10: 107.1

NC(=O)C[C@H](N)[C@H]1CO1:

bond: length (Å)
N1-C2: 1.359
C2=O3: 1.217
C2-C4: 1.520
C4-C5: 1.532
C5-N6: 1.464
C5-C7: 1.508
C7-C8: 1.459
C8-O9: 1.438
O9-C7: 1.429

angle: value (degrees)
N1-C2-O3: 123.2
N1-C2-C4: 115.0
O3-C2-C4: 121.7
C2-C4-C5: 115.3
C4-C5-N6: 111.4
C4-C5-C7: 110.5
N6-C5-C7: 110.0
C5-C7-C8: 123.3
C5-C7-O9: 116.0
C8-C7-O9: 59.7
C7-C8-O9: 59.1
C8-O9-C7: 61.2

NC(=O)C[C@H](N)[C@@H]1CO1:

bond: length (Å)
N1-C2: 1.352
C2=O3: 1.218
C2-C4: 1.522
C4-C5: 1.525
C5-N6: 1.466
C5-C7: 1.505
C7-C8: 1.460
C8-O9: 1.433
O9-C7: 1.428

angle: value (degrees)
N1-C2-O3: 123.4
N1-C2-C4: 115.6
O3-C2-C4: 121.0
C2-C4-C5: 116.3
C4-C5-N6: 110.8
C4-C5-C7: 110.3
N6-C5-C7: 112.1
C5-C7-C8: 121.6
C5-C7-O9: 114.7
C8-C7-O9: 59.5
C7-C8-O9: 59.2
C8-O9-C7: 61.3

NC(=O)CC(N)N:

bond: length (Å)
N1-C2: 1.354
C2=O3: 1.218
C2-C4: 1.519
C4-C5: 1.525
C5-N6: 1.456
C5-N7: 1.462

angle: value (degrees)
N1-C2-O3: 123.2
N1-C2-C4: 115.4
O3-C2-C4: 121.4
C2-C4-C5: 115.6
C4-C5-N6: 110.3
C4-C5-N7: 107.8
N6-C5-N7: 110.7